# Geometry and vibrations, calculated (gas phase, Å, at the energy minimum)

## C#CC(F)(F)[C@H](Br)O[C@@]1(N)CS1, C6H6BrF2NOS

Frequencies (harmonic, cm-1): 16, 50, 70, 96, 140, 175, 177, 203, 266, 291, 318, 336, 359, 438, 455, 490, 545, 572, 642, 664, 674, 684, 689, 748, 799, 808, 901, 925, 958, 1065, 1115, 1125, 1164, 1202, 1245, 1276, 1287, 1334, 1374, 1476, 1636, 2197, 3131, 3136, 3232, 3462, 3510, 3631
Zero-point energy: 306 kJ/mol
Entropy at 298.15 K (vibrations below 60 cm^-1 counted as 60): 477.5 J/(mol K)
Rotational constants (GHz): 0.829, 0.474, 0.385

18
C#CC(F)(F)[C@H](Br)O[C@@]1(N)CS1
C 1.74 -2.69 1.70
C 0.99 -1.76 1.85
C 0.07 -0.64 2.01
F -0.77 -0.86 3.04
F 0.78 0.48 2.32
C -0.75 -0.30 0.77
Br -1.95 -1.78 0.36
O 0.14 -0.04 -0.25
C -0.31 0.83 -1.25
N -0.80 2.05 -0.70
C 0.50 0.74 -2.48
S -1.22 0.14 -2.65
H 2.40 -3.51 1.57
H -1.39 0.55 0.99
H -1.37 2.54 -1.38
H -0.04 2.64 -0.39
H 0.73 1.66 -3.00
H 1.25 -0.04 -2.52

## C#CC(F)(F)[C@H]1C[C@H](C#N)S[C@]1(F)C[C@H](Cn1cccn1)[N+](=O)[O-], C14H13F3N4O2S

Frequencies (harmonic, cm-1): 26, 28, 40, 46, 52, 62, 68, 75, 97, 114, 121, 146, 172, 184, 189, 197, 235, 262, 282, 290, 320, 337, 354, 367, 394, 420, 438, 464, 494, 512, 556, 578, 610, 620, 638, 658, 663, 675, 680, 691, 694, 723, 737, 760, 797, 817, 849, 859, 874, 903, 913, 926, 933, 983, 985, 1012, 1028, 1063, 1081, 1095, 1099, 1113, 1120, 1146, 1153, 1174, 1184, 1205, 1236, 1251, 1254, 1269, 1312, 1324, 1328, 1333, 1337, 1364, 1381, 1391, 1395, 1414, 1431, 1442, 1484, 1492, 1495, 1507, 1560, 1617, 2192, 2286, 3051, 3067, 3073, 3088, 3110, 3121, 3134, 3135, 3141, 3256, 3262, 3285, 3458
Zero-point energy: 698 kJ/mol
Entropy at 298.15 K (vibrations below 60 cm^-1 counted as 60): 663.7 J/(mol K)
Rotational constants (GHz): 0.262, 0.246, 0.174

37
C#CC(F)(F)[C@H]1C[C@H](C#N)S[C@]1(F)C[C@H](Cn1cccn1)[N+](=O)[O-]
C 4.05 1.15 1.97
C 3.17 0.97 1.17
C 2.14 0.72 0.16
F 1.34 1.81 0.06
F 2.75 0.57 -1.05
C 1.28 -0.53 0.38
C 2.14 -1.76 0.64
C 1.16 -2.89 0.95
C 0.54 -3.41 -0.27
N 0.05 -3.79 -1.25
S -0.10 -2.14 2.04
C 0.27 -0.43 1.52
F 0.86 0.24 2.59
C -1.02 0.33 1.21
C -1.92 -0.36 0.20
C -2.66 0.61 -0.71
N -1.71 1.34 -1.51
C -1.64 2.67 -1.73
C -0.60 2.88 -2.61
C -0.09 1.60 -2.86
N -0.77 0.66 -2.20
N -3.00 -1.19 0.88
O -3.47 -2.09 0.20
O -3.36 -0.87 2.00
H 4.81 1.33 2.69
H 0.73 -0.65 -0.56
H 2.77 -1.60 1.51
H 2.77 -2.01 -0.22
H 1.63 -3.71 1.49
H -0.74 1.31 0.82
H -1.56 0.48 2.14
H -1.39 -1.08 -0.42
H -3.34 0.05 -1.35
H -3.22 1.33 -0.13
H -2.33 3.35 -1.25
H -0.26 3.82 -2.99
H 0.74 1.31 -3.49

## C#CC(F)(F)[C@H]1ONC[C@@]1(Cl)NN, C6H8ClF2N3O

Frequencies (harmonic, cm-1): 56, 74, 112, 144, 157, 176, 196, 207, 237, 289, 317, 344, 347, 384, 388, 490, 517, 549, 601, 657, 679, 685, 689, 761, 775, 814, 876, 905, 965, 993, 1028, 1082, 1110, 1127, 1141, 1168, 1188, 1264, 1269, 1289, 1308, 1333, 1378, 1386, 1470, 1482, 1518, 1671, 2195, 3079, 3090, 3177, 3430, 3461, 3462, 3516, 3593
Zero-point energy: 398 kJ/mol
Entropy at 298.15 K (vibrations below 60 cm^-1 counted as 60): 466.1 J/(mol K)
Rotational constants (GHz): 0.994, 0.587, 0.543

21
C#CC(F)(F)[C@H]1ONC[C@@]1(Cl)NN
C -2.92 -0.28 -0.90
C -1.96 -0.94 -0.60
C -0.80 -1.77 -0.28
F -0.88 -2.21 1.01
F -0.82 -2.88 -1.05
C 0.57 -1.12 -0.47
O 0.68 -0.78 -1.85
N 1.16 0.58 -1.98
C 0.65 1.23 -0.80
C 0.80 0.19 0.30
Cl 2.60 0.18 0.79
N -0.04 0.39 1.41
N 0.16 1.68 1.98
H -3.76 0.31 -1.17
H 1.30 -1.88 -0.20
H 2.17 0.49 -1.88
H 1.20 2.15 -0.59
H -0.41 1.45 -0.92
H 0.04 -0.36 2.09
H -0.68 1.91 2.50
H 0.95 1.67 2.62

## C#CC(F)(F)C[P@](c1nn[nH]n1)[C@H](Cl)C(N)=O, C7H7ClF2N5OP

Frequencies (harmonic, cm-1): 20, 28, 36, 51, 79, 84, 94, 115, 162, 176, 191, 214, 238, 259, 279, 310, 345, 389, 400, 426, 478, 486, 529, 562, 579, 600, 634, 657, 680, 691, 728, 740, 752, 775, 794, 835, 860, 919, 1023, 1051, 1057, 1106, 1120, 1134, 1174, 1181, 1199, 1241, 1249, 1276, 1294, 1298, 1391, 1403, 1452, 1493, 1622, 1746, 2191, 3067, 3126, 3138, 3461, 3598, 3655, 3736
Zero-point energy: 405 kJ/mol
Entropy at 298.15 K (vibrations below 60 cm^-1 counted as 60): 566.4 J/(mol K)
Rotational constants (GHz): 0.517, 0.297, 0.250

24
C#CC(F)(F)C[P@](c1nn[nH]n1)[C@H](Cl)C(N)=O
C 0.95 3.21 -2.96
C 0.11 2.83 -2.19
C -0.89 2.30 -1.25
F -0.81 3.01 -0.08
F -2.13 2.53 -1.75
C -0.74 0.83 -0.95
P 0.86 0.47 -0.08
C 0.84 -1.33 -0.29
N 1.62 -2.18 0.45
N 1.42 -3.38 -0.03
N 0.57 -3.23 -1.03
N 0.17 -1.98 -1.24
C 0.31 0.58 1.71
Cl 1.77 0.50 2.73
C -0.77 -0.42 2.10
N -0.38 -1.51 2.79
O -1.91 -0.21 1.74
H 1.68 3.55 -3.64
H -1.59 0.51 -0.35
H -0.73 0.28 -1.89
H 0.25 -4.00 -1.58
H -0.12 1.57 1.83
H 0.59 -1.69 2.98
H -1.07 -2.21 2.98

## C#CC(F)(F)c1[nH]c(CO)cc1C(C)C, C11H13F2NO

Frequencies (harmonic, cm-1): 14, 31, 43, 79, 103, 116, 144, 164, 181, 215, 236, 258, 283, 302, 341, 352, 388, 419, 435, 464, 504, 531, 538, 604, 618, 665, 678, 693, 693, 728, 768, 826, 904, 932, 974, 976, 997, 1016, 1061, 1073, 1089, 1143, 1152, 1168, 1187, 1211, 1214, 1269, 1347, 1354, 1356, 1382, 1400, 1419, 1420, 1472, 1492, 1496, 1505, 1507, 1514, 1518, 1561, 1641, 2188, 3029, 3032, 3043, 3053, 3095, 3102, 3109, 3115, 3119, 3237, 3460, 3668, 3827
Zero-point energy: 582 kJ/mol
Entropy at 298.15 K (vibrations below 60 cm^-1 counted as 60): 527.6 J/(mol K)
Rotational constants (GHz): 0.706, 0.476, 0.342

28
C#CC(F)(F)c1[nH]c(CO)cc1C(C)C
C -1.09 -2.15 3.07
C -0.36 -1.26 2.75
C 0.54 -0.18 2.32
F 1.78 -0.40 2.87
F 0.10 0.99 2.85
C 0.69 -0.07 0.84
N 1.92 -0.16 0.25
C 1.79 0.01 -1.09
C 2.98 -0.05 -1.99
O 4.04 0.78 -1.54
C 0.46 0.20 -1.36
C -0.26 0.14 -0.13
C -1.74 0.30 0.06
C -2.21 1.67 -0.42
C -2.50 -0.82 -0.66
H -1.75 -2.94 3.36
H 2.79 -0.25 0.75
H 3.40 -1.05 -2.02
H 2.66 0.21 -3.01
H 3.71 1.68 -1.49
H 0.04 0.35 -2.35
H -1.95 0.22 1.12
H -3.28 1.78 -0.26
H -2.01 1.80 -1.48
H -1.69 2.47 0.12
H -2.18 -1.80 -0.31
H -2.31 -0.77 -1.74
H -3.57 -0.72 -0.50

## C#CC(F)(F)c1c(C)c(C(=O)OC)c2cn[nH]c2c1S(N)(=O)=O, C13H11F2N3O4S

Frequencies (harmonic, cm-1): 35, 43, 54, 69, 87, 94, 116, 148, 154, 157, 180, 195, 205, 217, 225, 236, 257, 272, 276, 285, 311, 337, 342, 359, 375, 421, 432, 452, 470, 481, 509, 532, 552, 554, 565, 610, 632, 657, 677, 684, 696, 699, 711, 768, 779, 807, 830, 868, 872, 904, 940, 977, 1020, 1059, 1065, 1083, 1099, 1116, 1123, 1174, 1176, 1184, 1190, 1219, 1242, 1271, 1313, 1331, 1367, 1375, 1412, 1430, 1433, 1473, 1485, 1495, 1497, 1507, 1516, 1525, 1582, 1612, 1640, 1779, 2191, 3067, 3069, 3145, 3151, 3152, 3186, 3276, 3459, 3546, 3667, 3670
Zero-point energy: 625 kJ/mol
Entropy at 298.15 K (vibrations below 60 cm^-1 counted as 60): 630.3 J/(mol K)
Rotational constants (GHz): 0.357, 0.214, 0.149

34
C#CC(F)(F)c1c(C)c(C(=O)OC)c2cn[nH]c2c1S(N)(=O)=O
C -1.67 -1.83 3.57
C -0.71 -1.72 2.86
C 0.42 -1.56 1.95
F 0.63 -2.73 1.28
F 1.57 -1.40 2.66
C 0.25 -0.43 0.94
C -0.45 -0.73 -0.26
C -1.24 -2.02 -0.42
C -0.49 0.22 -1.28
C -1.14 -0.02 -2.60
O -1.84 0.79 -3.16
O -0.80 -1.20 -3.13
C -1.39 -1.46 -4.42
C 0.08 1.48 -1.08
C 0.19 2.67 -1.85
N 0.79 3.61 -1.17
N 1.10 3.08 0.03
C 0.69 1.79 0.15
C 0.78 0.84 1.18
S 1.44 1.42 2.73
N 2.98 0.89 2.77
O 0.65 0.86 3.78
O 1.56 2.84 2.62
H -2.51 -1.92 4.22
H -1.63 -2.36 0.53
H -0.64 -2.81 -0.85
H -2.09 -1.84 -1.08
H -2.47 -1.49 -4.34
H -1.11 -0.68 -5.12
H -0.99 -2.42 -4.73
H -0.17 2.86 -2.85
H 1.50 3.64 0.76
H 3.10 0.01 3.26
H 3.60 1.63 3.07